## Electron affinities of radicals, calculated (gas phase, 298.15 K, ±3 kJ/mol)

radical	anion	electron affinity (kJ/mol)
O=S(=O)([N]CC1CC1)c1cccc(C2CC2)c1	O=S(=O)([N-]CC1CC1)c1cccc(C2CC2)c1	304
O=S(=O)([N]CC1CC1)c1cccc(CO)c1	O=S(=O)([N-]CC1CC1)c1cccc(CO)c1	323
[O]Cc1cccc(S(=O)(=O)NCC2CC2)c1	O=S(=O)(NCC1CC1)c1cccc(C[O-])c1	268
O=S(=O)([N]CC1CC1)c1cccc(Cl)c1	O=S(=O)([N-]CC1CC1)c1cccc(Cl)c1	321